# Conformers, calculated (isolated molecules, atoms numbered as in the SMILES, hydrogens last, ±0.4 kJ/mol)

## CP(C)c1ccc2cnc(O)nc2c1

{"conformer": "1", "shape": "C1-P2-C4-C5 169°; N9-C10-O11-H24 180°", "energy_above_the_lowest_kj_per_mol": 0.0}
{"conformer": "2", "shape": "C1-P2-C4-C5 169°; N9-C10-O11-H24 1°", "energy_above_the_lowest_kj_per_mol": 0.9}
{"conformer": "3", "shape": "C1-P2-C4-C5 51°; N9-C10-O11-H24 -180°", "energy_above_the_lowest_kj_per_mol": 2.6}
{"conformer": "4", "shape": "C1-P2-C4-C5 129°; N9-C10-O11-H24 -180°", "energy_above_the_lowest_kj_per_mol": 4.1}
{"conformer": "5", "shape": "C1-P2-C4-C5 51°; N9-C10-O11-H24 0°", "energy_above_the_lowest_kj_per_mol": 4.3}

## c1cncc(CN[C@@H]2CCCCS2)c1

{"conformer": "1", "shape": "C4-C5-C6-N7 62°; C5-C6-N7-C8 62°; C6-N7-C8-C9 -177°; N7 on C8 equatorial", "energy_above_the_lowest_kj_per_mol": 0.0}
{"conformer": "2", "shape": "C4-C5-C6-N7 59°; C5-C6-N7-C8 63°; C6-N7-C8-C9 -178°; N7 on C8 equatorial", "energy_above_the_lowest_kj_per_mol": 0.1}
{"conformer": "3", "shape": "C4-C5-C6-N7 132°; C5-C6-N7-C8 176°; C6-N7-C8-C9 -175°; N7 on C8 equatorial", "energy_above_the_lowest_kj_per_mol": 2.1}
{"conformer": "4", "shape": "C4-C5-C6-N7 47°; C5-C6-N7-C8 -179°; C6-N7-C8-C9 -167°; N7 on C8 axial", "energy_above_the_lowest_kj_per_mol": 6.0}
{"conformer": "5", "shape": "C4-C5-C6-N7 73°; C5-C6-N7-C8 166°; C6-N7-C8-C9 60°; N7 on C8 equatorial", "energy_above_the_lowest_kj_per_mol": 9.0}

## c1cc(CCC[C@@H]2CCCN[C@H]2/N=N\c2nnc3c(n2)SC3)on1

{"conformer": "1", "shape": "C2-C3-C4-C5 43°; C3-C4-C5-C6 70°; C4-C5-C6-C7 -163°; C5-C6-C7-C8 -55°; N11-C12-N13-N14 -150°; C6 on C7 axial; N13 on C12 axial", "energy_above_the_lowest_kj_per_mol": 0.0}
{"conformer": "2", "shape": "C2-C3-C4-C5 74°; C3-C4-C5-C6 62°; C4-C5-C6-C7 -176°; C5-C6-C7-C8 -160°; N11-C12-N13-N14 -151°; C6 on C7 axial; N13 on C12 axial", "energy_above_the_lowest_kj_per_mol": 1.4}

## C=COC/C=C/c1ccc(N)cc1

{"conformer": "1", "shape": "C1-C2-O3-C4 -1°; C2-O3-C4-C5 -178°; O3-C4-C5-C6 -122°; C5-C6-C7-C8 -3°; C9-C10-N11-H23 -158°", "energy_above_the_lowest_kj_per_mol": 0.0}
{"conformer": "2", "shape": "C1-C2-O3-C4 -1°; C2-O3-C4-C5 77°; O3-C4-C5-C6 -134°; C5-C6-C7-C8 3°; C9-C10-N11-H23 -27°", "energy_above_the_lowest_kj_per_mol": 2.8}
{"conformer": "3", "shape": "C1-C2-O3-C4 -1°; C2-O3-C4-C5 80°; O3-C4-C5-C6 120°; C5-C6-C7-C8 -2°; C9-C10-N11-H23 27°", "energy_above_the_lowest_kj_per_mol": 3.8}
{"conformer": "4", "shape": "C1-C2-O3-C4 -177°; C2-O3-C4-C5 69°; O3-C4-C5-C6 -124°; C5-C6-C7-C8 7°; C9-C10-N11-H23 -158°", "energy_above_the_lowest_kj_per_mol": 6.5}

## C=COC/C=C\c1ccc(N)cc1

{"conformer": "1", "shape": "C1-C2-O3-C4 -1°; C2-O3-C4-C5 179°; O3-C4-C5-C6 -95°; C5-C6-C7-C8 34°; C9-C10-N11-H23 156°", "energy_above_the_lowest_kj_per_mol": 0.0}
{"conformer": "2", "shape": "C1-C2-O3-C4 0°; C2-O3-C4-C5 -179°; O3-C4-C5-C6 149°; C5-C6-C7-C8 32°; C9-C10-N11-H23 26°", "energy_above_the_lowest_kj_per_mol": 0.9}
{"conformer": "3", "shape": "C1-C2-O3-C4 0°; C2-O3-C4-C5 77°; O3-C4-C5-C6 -135°; C5-C6-C7-C8 140°; C9-C10-N11-H23 -27°", "energy_above_the_lowest_kj_per_mol": 1.6}
{"conformer": "4", "shape": "C1-C2-O3-C4 0°; C2-O3-C4-C5 76°; O3-C4-C5-C6 90°; C5-C6-C7-C8 -34°; C9-C10-N11-H23 -156°", "energy_above_the_lowest_kj_per_mol": 4.2}
{"conformer": "5", "shape": "C1-C2-O3-C4 -176°; C2-O3-C4-C5 -178°; O3-C4-C5-C6 96°; C5-C6-C7-C8 -37°; C9-C10-N11-H23 27°", "energy_above_the_lowest_kj_per_mol": 9.6}

## CN(C)CC(=O)Nc1cccc(N)c1

{"conformer": "1", "shape": "C1-N2-C4-C5 -77°; N2-C4-C5-O6 157°; C4-C5-N7-C8 -179°; C5-N7-C8-C9 -176°; C11-C12-N13-H27 28°; hydrogen bond N7-H···N2 2.14 Å", "energy_above_the_lowest_kj_per_mol": 0.0}
{"conformer": "2", "shape": "C1-N2-C4-C5 77°; N2-C4-C5-O6 -157°; C4-C5-N7-C8 178°; C5-N7-C8-C9 -1°; C11-C12-N13-H27 155°; hydrogen bond N7-H···N2 2.14 Å", "energy_above_the_lowest_kj_per_mol": 3.6}
{"conformer": "3", "shape": "C1-N2-C4-C5 62°; N2-C4-C5-O6 76°; C4-C5-N7-C8 176°; C5-N7-C8-C9 -179°; C11-C12-N13-H27 -28°", "energy_above_the_lowest_kj_per_mol": 21.8}
{"conformer": "4", "shape": "C1-N2-C4-C5 -65°; N2-C4-C5-O6 -34°; C4-C5-N7-C8 175°; C5-N7-C8-C9 176°; C11-C12-N13-H27 -159°", "energy_above_the_lowest_kj_per_mol": 24.6}